# Computed vibrations (isolated molecules, harmonic)

## CN(C)[C@H]1O[C@@H]1CF, C5H10FNO

Vibrational wavenumbers, cm⁻¹: 59, 91, 137, 200, 228, 247, 271, 380, 423, 456, 491, 587, 738, 852, 930, 1002, 1066, 1075, 1084, 1118, 1136, 1151, 1172, 1189, 1246, 1257, 1278, 1349, 1384, 1419, 1444, 1472, 1494, 1505, 1516, 1522, 1524, 1549, 2991, 2999, 3066, 3088, 3100, 3122, 3130, 3137, 3148, 3156
Zero-point energy: 401 kJ/mol
Entropy at 298.15 K (vibrations below 60 cm^-1 counted as 60): 386.6 J/(mol K)
Rotational constants (GHz): 4.315, 1.067, 1.015

## C[Si](C)(C)NC1(CO)CCCC1, C9H21NOSi

Vibrational wavenumbers, cm⁻¹: 41, 54, 82, 105, 121, 135, 148, 158, 176, 188, 198, 223, 231, 248, 267, 334, 347, 401, 466, 497, 561, 592, 625, 660, 676, 689, 698, 708, 767, 774, 798, 822, 840, 859, 864, 896, 900, 928, 976, 1003, 1031, 1058, 1071, 1098, 1146, 1174, 1213, 1227, 1263, 1268, 1280, 1289, 1290, 1297, 1312, 1335, 1340, 1356, 1373, 1428, 1443, 1456, 1459, 1461, 1469, 1471, 1478, 1488, 1499, 1501, 1517, 1530, 2976, 3025, 3027, 3029, 3040, 3053, 3061, 3071, 3083, 3099, 3100, 3105, 3107, 3109, 3111, 3115, 3115, 3123, 3124, 3535, 3759
Zero-point energy: 768 kJ/mol
Entropy at 298.15 K (vibrations below 60 cm^-1 counted as 60): 522.6 J/(mol K)
Rotational constants (GHz): 1.149, 0.559, 0.488

## CS(=O)(=O)[C@H]1C=CC2=CC=C[C@H]21, C9H10O2S

Vibrational wavenumbers, cm⁻¹: 80, 106, 137, 202, 213, 240, 282, 310, 362, 398, 453, 487, 534, 559, 651, 677, 695, 710, 766, 789, 844, 849, 871, 891, 948, 959, 969, 980, 987, 994, 1011, 1081, 1114, 1129, 1160, 1167, 1224, 1242, 1260, 1292, 1322, 1349, 1362, 1369, 1383, 1458, 1463, 1545, 1580, 1645, 3008, 3061, 3074, 3167, 3180, 3210, 3214, 3225, 3234, 3247
Zero-point energy: 453 kJ/mol
Entropy at 298.15 K (vibrations below 60 cm^-1 counted as 60): 415.1 J/(mol K)
Rotational constants (GHz): 1.508, 0.800, 0.654

## Fc1ccc(-c2ccc(C(F)F)o2)cc1, C11H7F3O

Vibrational wavenumbers, cm⁻¹: 21, 33, 74, 82, 129, 193, 222, 259, 363, 371, 404, 417, 435, 505, 519, 581, 625, 643, 645, 678, 729, 800, 818, 828, 832, 855, 878, 938, 960, 978, 996, 1033, 1038, 1079, 1096, 1116, 1143, 1179, 1240, 1262, 1270, 1308, 1313, 1328, 1371, 1387, 1436, 1457, 1537, 1603, 1639, 1654, 1666, 3103, 3195, 3208, 3219, 3222, 3264, 3280
Zero-point energy: 409 kJ/mol
Entropy at 298.15 K (vibrations below 60 cm^-1 counted as 60): 462.7 J/(mol K)
Rotational constants (GHz): 1.962, 0.242, 0.219

## C=C[C@H](S)OC(=O)CCF, C6H9FO2S

Vibrational wavenumbers, cm⁻¹: 24, 56, 72, 104, 112, 145, 243, 262, 303, 335, 352, 377, 434, 542, 594, 656, 690, 788, 886, 891, 912, 953, 959, 1003, 1012, 1032, 1077, 1119, 1204, 1218, 1250, 1256, 1291, 1318, 1341, 1411, 1435, 1459, 1466, 1515, 1699, 1792, 2708, 3058, 3078, 3123, 3128, 3142, 3152, 3177, 3248
Zero-point energy: 379 kJ/mol
Entropy at 298.15 K (vibrations below 60 cm^-1 counted as 60): 446.6 J/(mol K)
Rotational constants (GHz): 1.975, 0.567, 0.486

## Cc1cccc(C2CC2)c1Cl, C10H11Cl

Vibrational wavenumbers, cm⁻¹: 53, 88, 160, 162, 177, 240, 257, 325, 341, 420, 497, 512, 520, 570, 616, 739, 759, 782, 802, 837, 865, 915, 934, 969, 989, 1035, 1054, 1064, 1069, 1083, 1092, 1130, 1138, 1186, 1203, 1222, 1280, 1283, 1308, 1400, 1422, 1454, 1473, 1489, 1498, 1510, 1521, 1628, 1637, 3044, 3110, 3134, 3146, 3152, 3158, 3178, 3192, 3206, 3233, 3246
Zero-point energy: 476 kJ/mol
Entropy at 298.15 K (vibrations below 60 cm^-1 counted as 60): 417.1 J/(mol K)
Rotational constants (GHz): 1.405, 0.867, 0.560